**Proton affinities, computed (isolated molecules, 298.15 K, machine-learned potential, ±0.5 kcal/mol)**

**CSC(C)CC(=O)O**

{"ion_formed": "C[SH+]C(C)CC(=O)O", "atom": "S", "proton_affinity_kcal_per_mol": 207.4}
{"ion_formed": "CSC(C)CC(O)=[OH+]", "atom": "O", "proton_affinity_kcal_per_mol": 205.4}

**CSC(C)CC(C)C**

{"ion_formed": "C[SH+]C(C)CC(C)C", "atom": "S", "proton_affinity_kcal_per_mol": 206.7}

**CSC(C)CC1CC1**

{"ion_formed": "C[SH+]C(C)CC1CC1", "atom": "S", "proton_affinity_kcal_per_mol": 208.5}

**CSC(C)CCN**

{"ion_formed": "CSC(C)CC[NH3+]", "atom": "N", "proton_affinity_kcal_per_mol": 228.3}

**CSC(C)CCO**

{"ion_formed": "C[SH+]C(C)CCO", "atom": "S", "proton_affinity_kcal_per_mol": 210.9}

**CSC(C)CF**

{"ion_formed": "C[SH+]C(C)CF", "atom": "S", "proton_affinity_kcal_per_mol": 200.4}

**CSC(C)CNC(C)=O**

{"ion_formed": "CSC(C)CNC(C)=[OH+]", "atom": "O", "proton_affinity_kcal_per_mol": 220.1}
{"ion_formed": "C[SH+]C(C)CNC(C)=O", "atom": "S", "proton_affinity_kcal_per_mol": 206.5}

**CSC(C)COC(C)=O**

{"ion_formed": "CSC(C)COC(C)=[OH+]", "atom": "O", "proton_affinity_kcal_per_mol": 206.7}
{"ion_formed": "C[SH+]C(C)COC(C)=O", "atom": "S", "proton_affinity_kcal_per_mol": 203.3}
{"ion_formed": "CSC(C)C[OH+]C(C)=O", "atom": "O", "proton_affinity_kcal_per_mol": 188.4}